Conformers, computed (gas phase, atoms numbered as in the SMILES, hydrogens last, machine-learned potential, ±0.1 kcal/mol)

CC(C)CNS(=O)(=O)CO

{"conformer": "1", "shape": "C1-C2-C4-N5 64°; C2-C4-N5-S6 -157°; C4-N5-S6-O7 48°; N5-S6-C9-O10 -63°; S6-C9-O10-H23 -57°", "relative_energy_kcal_per_mol": 0.00}
{"conformer": "2", "shape": "C1-C2-C4-N5 61°; C2-C4-N5-S6 149°; C4-N5-S6-O7 179°; N5-S6-C9-O10 63°; S6-C9-O10-H23 58°", "relative_energy_kcal_per_mol": 0.23}
{"conformer": "3", "shape": "C1-C2-C4-N5 62°; C2-C4-N5-S6 105°; C4-N5-S6-O7 -174°; N5-S6-C9-O10 65°; S6-C9-O10-H23 57°", "relative_energy_kcal_per_mol": 0.42}
{"conformer": "4", "shape": "C1-C2-C4-N5 173°; C2-C4-N5-S6 146°; C4-N5-S6-O7 -40°; N5-S6-C9-O10 -65°; S6-C9-O10-H23 -58°", "relative_energy_kcal_per_mol": 0.77}
{"conformer": "5", "shape": "C1-C2-C4-N5 -62°; C2-C4-N5-S6 166°; C4-N5-S6-O7 150°; N5-S6-C9-O10 68°; S6-C9-O10-H23 57°", "relative_energy_kcal_per_mol": 1.14}

CC(C)CNS(=O)(=O)Cc1ccccc1

{"conformer": "1", "shape": "C1-C2-C4-N5 -61°; C2-C4-N5-S6 -83°; C4-N5-S6-O7 14°; N5-S6-C9-C10 56°; S6-C9-C10-C11 79°", "relative_energy_kcal_per_mol": 0.00}
{"conformer": "2", "shape": "C1-C2-C4-N5 -174°; C2-C4-N5-S6 160°; C4-N5-S6-O7 17°; N5-S6-C9-C10 55°; S6-C9-C10-C11 78°", "relative_energy_kcal_per_mol": 0.06}
{"conformer": "3", "shape": "C1-C2-C4-N5 63°; C2-C4-N5-S6 180°; C4-N5-S6-O7 -15°; N5-S6-C9-C10 -56°; S6-C9-C10-C11 103°", "relative_energy_kcal_per_mol": 0.15}
{"conformer": "4", "shape": "C1-C2-C4-N5 -177°; C2-C4-N5-S6 156°; C4-N5-S6-O7 -179°; N5-S6-C9-C10 55°; S6-C9-C10-C11 72°", "relative_energy_kcal_per_mol": 0.52}
{"conformer": "5", "shape": "C1-C2-C4-N5 -62°; C2-C4-N5-S6 -99°; C4-N5-S6-O7 175°; N5-S6-C9-C10 -53°; S6-C9-C10-C11 -76°", "relative_energy_kcal_per_mol": 0.83}